Bond dissociation enthalpy by substituent (computed, isolated molecules, 298.15 K, ±0.5 kcal/mol)

| substituent | molecule | product | bond dissociation enthalpy (kcal/mol) |
| --- | --- | --- | --- |
| methylsulfonyl | CS(=O)(=O)C(F)CCN | CS(=O)(=O)[C](F)CCN + [H] | 99.6 |
| H | NCCCF | NCC[CH]F + [H] | 99.7 |
| isopropyl | CC(C)C(F)CCN | CC(C)[C](F)CCN + [H] | 98.6 |
| mercapto | NCCC(F)S | NCC[C](F)S + [H] | 95.9 |
| cyclobutyl | NCCC(F)C1CCC1 | NCC[C](F)C1CCC1 + [H] | 97.6 |
| cyclopropyl | NCCC(F)C1CC1 | NCC[C](F)C1CC1 + [H] | 96.8 |
| hydroxy | NCCC(O)F | NCC[C](O)F + [H] | 97.9 |